Computed reaction enthalpies from bond strengths (gas phase, 298.15 K, bond dissociation enthalpies in kJ/mol, from a machine-learned potential, ±1.9 kJ/mol):

N#CCC(O)CN + O (water) -> NCO + N#CCCO
Broken: C-C in N#CCC(O)CN 350, O-H in O (water) 496
Formed: C-O in NCO 387, C-H in N#CCCO 404
ΔH = 846 - 791 = 55 kJ/mol